# Reaction energies, computed (isolated molecules, 298.15 K, ±0.7 kcal/mol)

| reaction | reaction enthalpy (kcal/mol) | Gibbs energy of reaction (kcal/mol) | log10 K |
| --- | --- | --- | --- |
| CC1CCC(=O)O1 + ClCl = O=C1CCC(CCl)O1 + Cl | -26.9 | -26.5 | 19.4 |
| CC1CCC(=O)O1 + ClCl = CC1OC(=O)CC1Cl + Cl | -28.7 | -28.2 | 20.7 |
| O=C(O)N(c1ccc([N+](=O)[O-])cc1)C(F)(F)F + ClCl = O=C(O)N(c1ccc([N+](=O)[O-])cc1Cl)C(F)(F)F + Cl | -27.1 | -26.3 | 19.3 |
| O=C(O)N(c1ccc([N+](=O)[O-])cc1)C(F)(F)F + O[N+](=O)[O-] = O=C(O)N(c1ccc([N+](=O)[O-])c([N+](=O)[O-])c1)C(F)(F)F + O | -17.6 | -15.8 | 11.6 |
| O=C(O)N(c1ccc([N+](=O)[O-])cc1)C(F)(F)F + O[N+](=O)[O-] = O=C(O)N(c1ccc([N+](=O)[O-])cc1[N+](=O)[O-])C(F)(F)F + O | -22.8 | -20.7 | 15.2 |
| O=C(O)N(c1ccc([N+](=O)[O-])cc1)C(F)(F)F + CO = COC(=O)N(c1ccc([N+](=O)[O-])cc1)C(F)(F)F + O | -5.3 | -4.1 | 3.0 |
| CC(C)NC(=S)NCN + C = CC + CCNC(=S)NCN | 5.9 | 4.8 | -3.5 |
| CC(C)NC(=S)NCN + ClCl = CC(C)(Cl)NC(=S)NCN + Cl | -29.3 | -29.1 | 21.3 |
| CC(C)NC(=S)NCN + ClCl = CC(C)NC(=S)NC(N)Cl + Cl | -32.4 | -32.1 | 23.5 |
| C#CC1CCCC(C=O)N1 + [H][H] = C=CC1CCCC(C=O)N1 | -41.4 | -32.8 | 24.0 |
| C#CC1CCCC(C=O)N1 + NO = C#CC1CCCC(C=NO)N1 + O | -12.4 | -11.4 | 8.3 |
| C#CC1CCCC(C=O)N1 + O = C#CC1CCCC(C(O)O)N1 | -10.3 | 1.4 | -1.0 |
| C#CC1CCCC(C=O)N1 + CN = C#CC1CCCC(C=NC)N1 + O | -3.6 | -2.5 | 1.8 |
| COC(=O)c1nc(SC)c[nH]1 + OO = COC(=O)c1nc(S(C)=O)c[nH]1 + O | -50.3 | -48.6 | 35.6 |
| COC(=O)c1nc(SC)c[nH]1 + O = CO + CSc1c[nH]c(C(=O)O)n1 | 3.4 | 2.4 | -1.8 |
| COC(=O)c1nc(SC)c[nH]1 + ClCl = COC(=O)c1nc(SCCl)c[nH]1 + Cl | -27.5 | -26.5 | 19.4 |
| COC(=O)c1nc(SC)c[nH]1 + ClCl = CSc1c[nH]c(C(=O)OCCl)n1 + Cl | -27.7 | -26.9 | 19.7 |
| COC(=O)OCC(F)(F)F + C = CC(F)(F)F + COC(=O)OC | -1.8 | -2.9 | 2.1 |
| COC(=O)OCC(F)(F)F + O = CO + O=C(O)OCC(F)(F)F | 5.1 | 3.9 | -2.8 |
| COC(=O)OCC(F)(F)F + C = CCOC(=O)OC + FC(F)F | 3.5 | 1.6 | -1.2 |
| COC(=O)OCC(F)(F)F + ClCl = COC(=O)OC(Cl)C(F)(F)F + Cl | -25.6 | -24.9 | 18.3 |